**Computed isomers (gas phase, 298.15 K)**

C12H15N5O4 (±0.04 eV)

| isomer | ΔH relative to the lowest isomer listed (eV) |
| --- | --- |
| NC(=O)[C@@]1(/N=C/c2ccc(C(=O)O)cn2)NC[C@H](O)CN1 | 0.000 |
| CO[C@](C)(O)O[C@@H](Oc1ncc(C)nn1)c1cnccn1 | 2.243 |
| O=C(NC1CCCCC1)O[C@H](c1cnno1)c1ncno1 | 2.863 |
| N#CN1C[C@H](CCO)[C@H](C(=O)Oc2ccn[nH]2)[C@H]1/C=N\O | 3.539 |
| NCC(=O)n1nnc(C#C[C@H]2OCC[C@@H]3OCC[C@@H]3O2)n1 | 4.800 |

C5H5N5O4 (±0.01 eV)

| isomer | ΔH relative to the lowest isomer listed (eV) |
| --- | --- |
| CC(=O)N/C(=C\[N+](=O)[O-])c1nnon1 | 0.000 |
| CC(=O)N/C(=C/[N+](=O)[O-])c1nnon1 | 0.214 |

C16H25N3O (±0.013 eV)

| isomer | ΔH relative to the lowest isomer listed (eV) |
| --- | --- |
| C[C@H]1C[C@H](N)C[C@]2(Cc3cncnc3)CCCC[C@H]2O1 | 0.000 |
| C[C@H]1C[C@H](N)C[C@@]2(Cc3cncnc3)CCCC[C@@H]2O1 | 0.071 |
| C[C@H]1C[C@@H](N)C[C@]2(Cc3cncnc3)CCCC[C@H]2O1 | 0.116 |
| C[C@H]1C[C@H](N)C[C@]2(Cc3cncnc3)CCCC[C@@H]2O1 | 0.131 |

C10H24N4O4P2S (±0.013 eV)

| isomer | ΔH relative to the lowest isomer listed (eV) |
| --- | --- |
| CP(C)[C@H]1N[C@H](C(N)=O)CN[C@H](S(N)(=O)=O)[C@@]1(O)P(C)C | 0.000 |
| CP(C)[C@H]1N[C@H](C(N)=O)CN[C@@H](S(N)(=O)=O)[C@@]1(O)P(C)C | 0.183 |
| CP(C)[C@H]1N[C@H](C(N)=O)CN[C@H](S(N)(=O)=O)[C@]1(O)P(C)C | 0.225 |
| CP(C)[C@H]1N[C@H](C(N)=O)CN[C@@H](S(N)(=O)=O)[C@]1(O)P(C)C | 0.284 |

C12H15N3O3S2 (±0.04 eV)

| isomer | ΔH relative to the lowest isomer listed (eV) |
| --- | --- |
| Cc1ccc(O)c([C@](C)(Cc2nnsn2)S(C)(=O)=O)c1 | 0.000 |
| O=C(Oc1nncs1)[C@H]1SCC[C@H]2N[C@@H]3OCC[C@@H]3[C@@H]21 | 0.265 |
| O=C(N[C@H]1C[C@H]2CSC[C@H]2O1)[C@H]1SCCc2nnoc21 | 0.499 |
| O=S(=O)(c1cc[nH]c1)[C@H]1CC[C@@H](CSc2nnco2)C1 | 0.610 |

C9H14N2Si (±0.01 eV)

| isomer | ΔH relative to the lowest isomer listed (eV) |
| --- | --- |
| C/N=C(\C[SiH3])c1ccc(N)cc1 | 0.000 |
| C/N=C(/C[SiH3])c1ccc(N)cc1 | 0.079 |

C9H18OSSi (±0.01 eV)

| isomer | ΔH relative to the lowest isomer listed (eV) |
| --- | --- |
| C=CO[C@H](/C=C/[Si](C)(C)C)SC | 0.000 |
| C=CO[C@H](/C=C\[Si](C)(C)C)SC | 0.056 |

C13H16N6O2S2 (±0.014 eV)

| isomer | ΔH relative to the lowest isomer listed (eV) |
| --- | --- |
| C#C[C@H]1CC[C@]2(/N=N/c3cncnn3)CC[C@H](S(N)(=O)=O)S[C@H]12 | 0.000 |
| C#C[C@H]1CC[C@]2(/N=N/c3cncnn3)CC[C@H](S(N)(=O)=O)S[C@@H]12 | 0.022 |
| C#C[C@H]1CC[C@@]2(/N=N/c3cncnn3)CC[C@H](S(N)(=O)=O)S[C@@H]12 | 0.047 |
| C#C[C@H]1CC[C@@]2(/N=N/c3cncnn3)CC[C@@H](S(N)(=O)=O)S[C@@H]12 | 0.185 |